Calculated enthalpies of isomers (isolated molecules, 298.15 K)

C9H12ClNO2 (±1 kJ/mol)

isomer: relative enthalpy (kJ/mol)
CC(=O)O[C@H]1CC[C@H](C#N)[C@@H](Cl)C1: 3.1
CC(=O)O[C@H]1CC[C@@H](C#N)[C@@H](Cl)C1: 1.9
CC(=O)O[C@H]1CC[C@H](C#N)[C@H](Cl)C1: 4.5
CC(=O)O[C@H]1CC[C@@H](C#N)[C@H](Cl)C1: 0.0

C5H9FO (±0.7 kJ/mol)

OCC/C=C/CF: 0.0
OCC/C=C\CF: 5.2

C11H21ClN4O2Si (±1.2 kJ/mol)

CN[C@]1(Cl)c2nnn([Si](C)(C)C)c2O[C@@H](OC)[C@@H]1C: 7.9
CN[C@]1(Cl)c2nnn([Si](C)(C)C)c2O[C@H](OC)[C@H]1C: 8.3
CN[C@]1(Cl)c2nnn([Si](C)(C)C)c2O[C@H](OC)[C@@H]1C: 0.0
CN[C@]1(Cl)c2nnn([Si](C)(C)C)c2O[C@@H](OC)[C@H]1C: 15.2

C9H14O2S2 (±1 kJ/mol)

C=C[C@H](S/C=C\CC(C)=O)[S@@](C)=O: 5.7
C=C[C@H](S/C=C/CC(C)=O)[S@](C)=O: 5.6
C=C[C@H](S/C=C\CC(C)=O)[S@](C)=O: 0.0
C=C[C@H](S/C=C/CC(C)=O)[S@@](C)=O: 6.3

C11H7F4NO2 (±1.2 kJ/mol)

O=C1NC(=O)[C@H](c2ccc(C(F)(F)F)cc2)[C@@H]1F: 5.4
O=C1NC(=O)[C@H](c2ccc(C(F)(F)F)cc2)[C@H]1F: 0.0

C15H11NOS (±1.2 kJ/mol)

N#Cc1ccc(/C=C\C(=O)Cc2cccs2)cc1: 16.8
N#Cc1ccc(/C=C/C(=O)Cc2cccs2)cc1: 0.0

C15H17FN2O (±1.2 kJ/mol)

NCc1c(F)cccc1C#C[C@]12CC[C@@H]1CNCO2: 50.1
NCc1c(F)cccc1C#C[C@]12CC[C@H]1CNCO2: 0.0

C12H15N3OS (±3 kJ/mol)

N#C[C@H]1C[C@H](Oc2cn[nH]c2)[C@H]2CCC[C@@H]2S1: 0.0
O=C(c1ccnnc1)[C@H]1CC[C@@H]2NCSC[C@@H]21: 14.2
C(=C\[C@]12COC[C@H]1CSCN2)/c1cccnn1: 91.6